Computed bond dissociation enthalpies of N#CCCC([SiH3])CN (gas phase, 298.15 K, machine-learned potential, ±1.9 kJ/mol)

bond	radicals formed	bond dissociation enthalpy (kJ/mol)
C-C	N#CCC[CH][SiH3] + [CH2]N	329.5
C-C	[CH2]C#N + [CH2]C([SiH3])CN	340.3
C-Si	N#CCC[CH]CN + [SiH3]	345.4
C-N	[CH2]C([SiH3])CCC#N + amino radical, [NH2]	350.0
C-C	[CH2]CC#N + NC[CH][SiH3]	357.9
C-H	N#CCCC([SiH3])[CH]N + hydrogen atom, [H]	376.3
Si-H	N#CCCC([SiH2])CN + hydrogen atom, [H]	386.9
C-H	N#C[CH]CC([SiH3])CN + hydrogen atom, [H]	388.5
C-H	N#CCC[C]([SiH3])CN + hydrogen atom, [H]	398.1
C-H	N#CC[CH]C([SiH3])CN + hydrogen atom, [H]	410.9
N-H	N#CCCC([SiH3])C[NH] + hydrogen atom, [H]	418.0
C-C	[C]#N + [CH2]CC([SiH3])CN	508.1